A relaxed molecule: calculated positions (Å); atoms in the order of the SMILES, hydrogens last

O=C(/C=C/[C@@H](O)C1CC1)C1CC1:

atom x y z
O1 0.318 2.309 1.017
C2 -0.011 1.256 1.538
C3 0.121 -0.048 0.842
C4 0.565 -0.103 -0.415
C5 0.711 -1.353 -1.215
O6 0.383 -2.466 -0.401
C7 -0.147 -1.302 -2.452
C8 0.231 -2.174 -3.619
C9 0.407 -0.682 -3.698
C10 -0.572 1.222 2.912
C11 -1.398 2.417 3.340
C12 -0.033 2.240 3.895
H13 -0.152 -0.952 1.369
H14 0.828 0.823 -0.914
H15 1.760 -1.425 -1.540
H16 0.296 -3.224 -0.983
H17 -1.203 -1.166 -2.258
H18 -0.562 -2.623 -4.197
H19 1.125 -2.774 -3.526
H20 -0.267 -0.123 -4.327
H21 1.416 -0.298 -3.658
H22 -0.854 0.254 3.299
H23 -2.246 2.219 3.976
H24 -1.527 3.177 2.585
H25 0.072 1.917 4.919
H26 0.745 2.882 3.509